Electron affinities of radicals (calculated, isolated molecules, 298.15 K, ±0.5 kcal/mol)

| radical | anion | electron affinity (kcal/mol) |
| --- | --- | --- |
| [CH2]C(=O)CCC(=O)CF | [CH2-]C(=O)CCC(=O)CF | 52.6 |
| CC(=O)[CH]CC(=O)CF | CC(=O)[CH-]CC(=O)CF | 54.8 |
| CC(=O)C[CH]C(=O)CF | CC(=O)C[CH-]C(=O)CF | 56.8 |
| CC(=O)CCC(=O)[CH]F | CC(=O)CCC(=O)[CH-]F | 45.5 |
| N#CC1([O])CCCNC1 | N#CC1([O-])CCCNC1 | 63.8 |
| N#CC1(O)CCC[N]C1 | N#CC1(O)CCC[N-]C1 | 45.1 |